Computed electron affinities of radicals (gas phase, 298.15 K, ±2 kJ/mol)

| radical | anion | electron affinity (kJ/mol) |
| --- | --- | --- |
| CC[CH]C(=O)OOC | CC[CH-]C(=O)OOC | 178.7 |
| [CH2]C(=O)OOCCC | [CH2-]C(=O)OOCCC | 193.2 |
| [CH2]C(=O)OOCc1cccs1 | [CH2-]C(=O)OOCc1cccs1 | 201.9 |
| [CH2]C(=O)OOCCOC | [CH2-]C(=O)OOCCOC | 202.0 |
| [CH2]C(=O)OOCC(=O)OC | [CH2-]C(=O)OOCC(=O)OC | 207.6 |
| [CH2]C(=O)OOCc1ccc(F)cc1 | [CH2-]C(=O)OOCc1ccc(F)cc1 | 218.0 |
| [CH2]S(=O)COOC(C)=O | [CH2-]S(=O)COOC(C)=O | 220.5 |
| [CH2]C(=O)OOCc1ccc(C#N)cc1 | [CH2-]C(=O)OOCc1ccc(C#N)cc1 | 235.4 |
| [CH2]C(=O)OOCS(C)=O | [CH2-]C(=O)OOCS(C)=O | 236.3 |
| [CH2]C(=O)OOCc1ccc([N+](=O)[O-])cc1 | [CH2-]C(=O)OOCc1ccc([N+](=O)[O-])cc1 | 239.0 |
| COOC(=O)[CH]B(O)O | COOC(=O)[CH-]B(O)O | 272.4 |
| COOC(=O)[CH]C(=O)OC | COOC(=O)[CH-]C(=O)OC | 286.0 |
| COOC(=O)[CH]C#N | COOC(=O)[CH-]C#N | 294.2 |
| COOC(=O)CB([O])O | COOC(=O)CB([O-])O | 351.3 |